## Geometry, calculated (isolated molecules, Å, at the energy minimum)

39
C14H16FN3O4S
C -4.0610 -1.9310 -2.2271
O 1.2248 0.3684 3.7214
H -4.6385 -2.4115 -3.0039
H -3.9857 -1.5088 1.1290
H 5.0136 1.9233 0.2862
N 0.9500 -0.9734 3.7304
H -1.2889 1.2074 -2.3782
O 1.9607 0.9750 -2.4266
H 4.2026 1.6299 1.8312
C -2.5514 -0.6809 -0.2296
C -2.9300 -1.1995 -2.5539
C -0.0190 0.4845 -0.8144
N 2.3525 1.6611 -0.1009
H 5.2030 0.3618 1.1011
H -1.3590 1.9119 0.0356
H 3.6128 0.2428 -0.8403
H -2.4226 0.3771 1.6241
H -2.6246 -1.1115 -3.5890
F 1.4523 -2.6851 2.3059
C -0.9611 0.2395 -1.9880
C -0.7999 1.0370 0.3705
H 0.4956 -0.4425 -0.5449
C -3.6912 -1.4229 0.0904
H -0.4345 -0.2694 -2.7943
C 2.1439 -0.3761 1.9393
C 4.5114 1.1744 0.8935
H -0.1381 1.3572 1.1756
C 1.5015 -1.4277 2.6578
C -2.1676 -0.5680 -1.5679
H -5.3254 -2.6101 -0.6250
H -1.1704 -0.8189 1.3908
C -4.4453 -2.0434 -0.8934
O 2.7684 -0.5439 0.7859
N 1.9660 0.7288 2.6057
O 0.7219 2.9029 -1.4388
C -1.7475 -0.0425 0.8778
S 1.2739 1.5920 -1.3373
H 2.0840 2.2436 0.6784
C 3.3226 0.6485 0.1229

Structure: C[C@H](NS(=O)(=O)[C@H]1CCc2ccccc2C1)Oc1nonc1F

23
C5H14O2SSi
H -1.1658 -0.5634 2.5459
O -1.3962 0.5936 0.1848
H -1.1201 -3.0053 1.9821
H 0.7180 3.1657 -3.0555
H 1.3057 -0.2933 2.8880
C -0.2032 -2.4215 2.0680
H 0.4532 1.5360 -3.7713
C -1.0836 -0.7878 0.4395
H 0.5195 -2.8168 1.3525
H 1.5462 -0.4597 1.1426
S 1.1185 1.4250 -1.4602
H -1.6147 2.7045 -1.1461
H -2.0174 -1.3494 0.3872
C 0.8413 -0.1431 1.9135
H 0.6587 0.9237 1.7892
Si -1.0667 1.3402 -1.2080
C -0.4515 -0.9404 1.8089
C 1.0817 2.1400 -3.1191
H -1.5100 0.5891 -2.3989
H 0.2009 -2.5737 3.0676
H -0.3969 -1.1627 -0.3241
O 1.4760 -0.0342 -1.6036
H 2.1064 2.1335 -3.4830

Structure: CC(C)CO[SiH2][S@](C)=O

28
C8H16N2O2
H -2.1484 -3.1445 0.7116
H 2.3659 -0.3697 -1.8628
C 0.7580 -0.4732 0.2898
H -3.5080 -1.9141 0.9347
H -0.0119 -1.7739 -2.7061
N 0.3764 -0.4917 -1.1206
C -1.5475 -1.1725 1.1549
O 1.3392 1.3149 1.7895
H -1.8858 -0.1642 1.3629
O 0.8064 3.8322 0.4076
H 1.8132 -0.7575 0.4156
C 0.1864 -1.8392 -1.6379
C -0.0687 -1.4084 1.1859
H -1.1712 3.5840 0.1217
H 1.4779 3.4632 0.9914
C 1.4114 0.1735 -1.9075
H 1.0767 -2.4688 -1.4946
H 0.1470 -2.4462 0.9324
H -0.5934 3.1422 1.7464
C -2.4487 -2.1250 0.9199
H -0.6812 1.3977 -0.5882
H -0.6670 -2.3145 -1.1644
H 1.5778 1.1853 -1.5416
N -0.2829 1.7312 0.2752
H 0.3040 -1.2468 2.2002
C -0.3684 3.1135 0.6803
C 0.6488 0.9406 0.8504
H 1.0940 0.2319 -2.9469

Structure: C=CC[C@H](C(=O)NCO)N(C)C

19
C4H10N2O3
C 0.1180 -0.6537 0.0423
H -2.1666 0.3747 -0.4553
H 2.1330 -1.9652 -1.0525
H 0.0338 0.7863 1.4586
H 1.2325 -1.2344 1.6319
N 1.2550 -1.1764 0.6271
H -1.9424 2.7555 -1.0415
H 0.2987 -3.1854 -0.6964
H -0.4299 1.8799 -1.3746
O 1.0292 -3.4329 -0.1197
H -2.2693 1.3882 0.9936
H 0.0339 3.7569 -0.1467
H 2.7470 -2.5874 0.4952
N -0.5340 0.2791 0.8006
O -0.4152 3.0645 0.3383
C 1.8563 -2.2989 -0.0542
C -1.6105 1.0402 0.1994
O -0.2681 -1.0171 -1.0600
C -1.1013 2.2263 -0.5862

Structure: O=C(NCO)NCCO

18
C5H9ClO2S
C -1.3095 -1.9068 -1.4672
H 0.4471 -2.5372 -0.3725
C -0.0117 2.5837 0.2741
O -0.4976 1.7538 1.3099
C 0.0503 -1.6513 -0.8653
H 0.0668 0.3756 2.6556
Cl -1.1557 -3.1773 -2.7019
O -0.1522 -0.6111 0.0987
H -1.7016 -1.0180 -1.9510
C 0.8991 -0.1915 0.7927
H 0.7696 -1.3224 -1.6140
H 1.3910 1.4144 2.0914
H 0.8649 3.1478 0.6046
S 2.4182 -0.7612 0.6693
H -0.8102 3.2733 0.0189
H 0.2564 2.0017 -0.6117
H -2.0127 -2.2552 -0.7178
C 0.4879 0.8817 1.7861

Structure: COCC(=S)OCCCl